## Calculated electron affinities of radicals (gas phase, 298.15 K, machine-learned potential, ±0.5 kcal/mol)

{"radical": "COC(=O)C=CO[CH]C=O", "anion": "COC(=O)C=CO[CH-]C=O", "electron_affinity_kcal_per_mol": 51.9}
{"radical": "COC(=O)C=COCC[O]", "anion": "COC(=O)C=COCC[O-]", "electron_affinity_kcal_per_mol": 57.6}
{"radical": "COC(=O)[CH]OC=CC(C)C", "anion": "COC(=O)[CH-]OC=CC(C)C", "electron_affinity_kcal_per_mol": 36.7}
{"radical": "COC=C[CH]C(C)=O", "anion": "COC=C[CH-]C(C)=O", "electron_affinity_kcal_per_mol": 35.5}
{"radical": "[CH2]C(=O)CC=COC", "anion": "[CH2-]C(=O)CC=COC", "electron_affinity_kcal_per_mol": 44.6}
{"radical": "COC=C[N]C(C)=O", "anion": "COC=C[N-]C(C)=O", "electron_affinity_kcal_per_mol": 49.1}
{"radical": "[CH2]C(=O)NC=COC", "anion": "[CH2-]C(=O)NC=COC", "electron_affinity_kcal_per_mol": 40.5}